Conformers, calculated (isolated molecules, atoms numbered as in the SMILES, hydrogens last, from a machine-learned potential, ±0.4 kJ/mol):

CP(C)[C@]1(O)CCC[C@@H]1O

conformer: shape | relative energy (kJ/mol)
1: C1-P2-C4-O5 -42°; P2-C4-O5-H17 70°; C8-C9-O10-H25 -155° | 0.0
2: C1-P2-C4-O5 64°; P2-C4-O5-H17 71°; C8-C9-O10-H25 -41° | 6.6
3: C1-P2-C4-O5 68°; P2-C4-O5-H17 51°; C8-C9-O10-H25 57° | 9.0
4: C1-P2-C4-O5 45°; P2-C4-O5-H17 -70°; C8-C9-O10-H25 58° | 9.6
5: C1-P2-C4-O5 150°; P2-C4-O5-H17 78°; C8-C9-O10-H25 -72° | 11.0

CP(C)[C@]1(O)CCN[C@]1(C(=O)Nc1ccn[nH]1)C(C)(C)C

1: C1-P2-C4-O5 163°; P2-C4-O5-H28 42°; N8-C9-C10-O11 -27°; C9-C10-N12-C13 179°; C10-N12-C13-C14 176°; hydrogen bond N12-H···O5 1.85 Å; hydrogen bond N17-H···O11 2.07 Å | 0.0
2: C1-P2-C4-O5 58°; P2-C4-O5-H28 -71°; N8-C9-C10-O11 -22°; C9-C10-N12-C13 176°; C10-N12-C13-C14 179°; hydrogen bond N12-H···O5 1.89 Å; hydrogen bond N17-H···O11 2.07 Å | 3.9
3: C1-P2-C4-O5 -35°; P2-C4-O5-H28 -67°; N8-C9-C10-O11 -20°; C9-C10-N12-C13 179°; C10-N12-C13-C14 177°; hydrogen bond N12-H···O5 1.91 Å; hydrogen bond N17-H···O11 2.07 Å | 15.8
4: C1-P2-C4-O5 61°; P2-C4-O5-H28 41°; N8-C9-C10-O11 -27°; C9-C10-N12-C13 180°; C10-N12-C13-C14 -8°; hydrogen bond N12-H···O5 1.84 Å | 18.7